# Heats of reaction (calculated, gas phase, 298.15 K, from a machine-learned potential, ±0.7 kcal/mol)

{"reaction": "C=CC(CCl)CC(C=C)C(F)(F)F + chlorine (ClCl) → C=CC(CCl)C(Cl)C(C=C)C(F)(F)F + hydrogen chloride (Cl)", "type": "chlorination of a saturated carbon", "heat_of_reaction_kcal_per_mol": -26.1}
{"reaction": "C=CC(CCl)CC(C=C)C(F)(F)F + bromine (BrBr) → C=CC(CCl)CC(C(Br)CBr)C(F)(F)F", "type": "addition of bromine to the C=C bond", "heat_of_reaction_kcal_per_mol": -27.1}
{"reaction": "Oc1cnc(Cl)nc1 + chlorine (ClCl) → Oc1cnc(Cl)nc1Cl + hydrogen chloride (Cl)", "type": "chlorination of the aromatic ring", "heat_of_reaction_kcal_per_mol": -31.9}
{"reaction": "Oc1cnc(Cl)nc1 + nitric acid (O[N+](=O)[O-]) → O=[N+]([O-])c1nc(Cl)ncc1O + water (O)", "type": "nitration of the aromatic ring with nitric acid", "heat_of_reaction_kcal_per_mol": -29.2}
{"reaction": "O=C(O)c1cc2cccc(C3CC3)c2[nH]1 + nitric acid (O[N+](=O)[O-]) → O=C(O)c1cc2ccc([N+](=O)[O-])c(C3CC3)c2[nH]1 + water (O)", "type": "nitration of the aromatic ring with nitric acid", "heat_of_reaction_kcal_per_mol": -28.4}
{"reaction": "O=C(O)c1cc2cccc(C3CC3)c2[nH]1 + chlorine (ClCl) → O=C(O)c1[nH]c2c(C3CC3)cccc2c1Cl + hydrogen chloride (Cl)", "type": "chlorination of the aromatic ring", "heat_of_reaction_kcal_per_mol": -25.8}
{"reaction": "CC(C)(Cl)CCl + methane (C) → CC(C)Cl + chloroethane (CCCl)", "type": "exchange of groups with methane", "heat_of_reaction_kcal_per_mol": 5.2}
{"reaction": "CC(C)(Cl)CCl + chlorine (ClCl) → CC(Cl)(CCl)CCl + hydrogen chloride (Cl)", "type": "chlorination of a saturated carbon", "heat_of_reaction_kcal_per_mol": -26.4}
{"reaction": "CC(=O)C1CCCC(C)N1 + chlorine (ClCl) → CC(=O)C1CC(Cl)CC(C)N1 + hydrogen chloride (Cl)", "type": "chlorination of a saturated carbon", "heat_of_reaction_kcal_per_mol": -31.7}
{"reaction": "CC(=O)C1CCCC(C)N1 + water (O) → CC1CCCC(C(C)(O)O)N1", "type": "hydration of the carbonyl group", "heat_of_reaction_kcal_per_mol": -9.4}
{"reaction": "O=S(=O)(O)OCC(O)CCl → O=S(=O)(O)OC=CCCl + water (O)", "type": "loss of water", "heat_of_reaction_kcal_per_mol": 16.5}
{"reaction": "O=S(=O)(O)OCC(O)CCl + water (O) → O=S(=O)(O)OCC(O)CO + hydrogen chloride (Cl)", "type": "exchange of chlorine for hydroxyl", "heat_of_reaction_kcal_per_mol": 7.9}
{"reaction": "C=C(C=NO)c1ncnc2nnccc12 + 1,3-butadiene (C=CC=C) → ON=CC1(c2ncnc3nnccc23)CC=CCC1", "type": "Diels-Alder reaction with 1,3-butadiene", "heat_of_reaction_kcal_per_mol": -35.8}
{"reaction": "C=C(C=NO)c1ncnc2nnccc12 + nitric acid (O[N+](=O)[O-]) → C=C(C=NO)c1ncnc2nnc([N+](=O)[O-])cc12 + water (O)", "type": "nitration of the aromatic ring with nitric acid", "heat_of_reaction_kcal_per_mol": -24.8}
{"reaction": "ClC#Cc1c[nH]nn1 + hydrogen ([H][H]) → ClC=Cc1c[nH]nn1", "type": "hydrogenation of the C#C bond to C=C", "heat_of_reaction_kcal_per_mol": -51.8}
{"reaction": "ClC#Cc1c[nH]nn1 + methane (C) → chloroacetylene (C#CCl) + Cc1c[nH]nn1", "type": "exchange of groups with methane", "heat_of_reaction_kcal_per_mol": 5.2}
{"reaction": "COc1ccc(C=CC=CN)cc1 + hydrogen ([H][H]) → COc1ccc(CCC=CN)cc1", "type": "hydrogenation of the C=C bond", "heat_of_reaction_kcal_per_mol": -20.2}
{"reaction": "COc1ccc(C=CC=CN)cc1 + chlorine (ClCl) → COc1ccc(C=CC=CN)c(Cl)c1 + hydrogen chloride (Cl)", "type": "chlorination of the aromatic ring", "heat_of_reaction_kcal_per_mol": -29.3}
{"reaction": "furan (c1ccoc1) + chlorine (ClCl) → 2-chlorofuran (Clc1ccco1) + hydrogen chloride (Cl)", "type": "chlorination of the aromatic ring", "heat_of_reaction_kcal_per_mol": -26.4}
{"reaction": "furan (c1ccoc1) + chlorine (ClCl) → Clc1ccoc1 + hydrogen chloride (Cl)", "type": "chlorination of the aromatic ring", "heat_of_reaction_kcal_per_mol": -25.9}
{"reaction": "O=[N+]([O-])c1cccc(O)c1 + nitric acid (O[N+](=O)[O-]) → O=[N+]([O-])c1ccc([N+](=O)[O-])c(O)c1 + water (O)", "type": "nitration of the aromatic ring with nitric acid", "heat_of_reaction_kcal_per_mol": -30.4}
{"reaction": "O=[N+]([O-])c1cccc(O)c1 + chlorine (ClCl) → O=[N+]([O-])c1cc(O)ccc1Cl + hydrogen chloride (Cl)", "type": "chlorination of the aromatic ring", "heat_of_reaction_kcal_per_mol": -21.5}
{"reaction": "CCCSCN + methane (C) → ethane (CC) + CCSCN", "type": "exchange of groups with methane", "heat_of_reaction_kcal_per_mol": 2.8}
{"reaction": "CCCSCN + hydrogen peroxide (OO) → CCCS(=O)CN + water (O)", "type": "oxidation of the sulfur atom with hydrogen peroxide", "heat_of_reaction_kcal_per_mol": -52.8}